**Enthalpies of isomers of C8H15NS (calculated, isolated molecules, 298.15 K, ±0.2 kcal/mol)**

| isomer | ΔH relative to the lowest isomer listed (kcal/mol) |
| --- | --- |
| CN(C)[C@@H]1CCC[C@@H]2S[C@@H]21 | 0.8 |
| CN(C)[C@@H]1CCC[C@H]2S[C@H]12 | 25.0 |
| CN(C)[C@@H]1CCC[C@H]2S[C@@H]12 | 0.0 |
| CN(C)[C@@H]1CCC[C@@H]2S[C@H]21 | 22.9 |